Proton affinities (computed, gas phase, 298.15 K, ±0.5 kcal/mol)

**C1CC2CSCC2N1**

ion formed	atom	proton affinity (kcal/mol)
C1CC2CSCC2[NH2+]1	N	229.6
C1CC2C[SH+]CC2N1	S	204.2

**C1CC2CSCCC2O1**

ion formed	atom	proton affinity (kcal/mol)
C1CC2C[SH+]CCC2O1	S	205.3
C1CC2CSCCC2[OH+]1	O	198.0